# Enthalpies of homolysis (calculated, isolated molecules, 298.15 K, ±0.02 eV)

## COCCOS(=O)(=O)OC

bond: radicals formed, enthalpy of homolysis (eV)
O-S: COCCO[S](=O)=O + C[O], 3.634
C-O: [CH3] + COS(=O)(=O)OCC[O], 3.644
O-S: COCC[O] + CO[S](=O)=O, 3.682
C-O: C[O] + [CH2]COS(=O)(=O)OC, 3.747
C-C: [CH2]OC + [CH2]OS(=O)(=O)OC, 3.822
C-O: COCCOS([O])(=O)=O + [CH3], 3.833
C-O: [CH2]COC + COS([O])(=O)=O, 3.891
C-H: CO[CH]COS(=O)(=O)OC + [H], 4.054
C-H: [CH2]OCCOS(=O)(=O)OC + [H], 4.173
C-H: COC[CH]OS(=O)(=O)OC + [H], 4.295
C-H: [CH2]OS(=O)(=O)OCCOC + [H], 4.413

## Nc1nc(=O)[nH]cc1-c1cccs1

N-H: NC1=NC(=O)[N]C=C1c1cccs1 + [H], 4.213
C-N: [NH2] + O=c1n[c]c(-c2cccs2)c[nH]1, 4.648
N-H: [NH]c1nc(=O)[nH]cc1-c1cccs1 + [H], 4.670
C-H: Nc1nc(=O)[nH][c]c1-c1cccs1 + [H], 4.891
C-H: Nc1nc(=O)[nH]cc1-c1[c]ccs1 + [H], 4.993
C-H: Nc1nc(=O)[nH]cc1-c1c[c]cs1 + [H], 5.011
C-H: Nc1nc(=O)[nH]cc1-c1cc[c]s1 + [H], 5.098
C-C: Nc1[c]c[nH]c(=O)n1 + [c]1cccs1, 5.498

## C=Cc1cnccc1N(C)C

C-N: C=Cc1cnccc1[N]C + [CH3], 3.100
C-H: [CH2]N(C)c1ccncc1C=C + [H], 3.995
C-N: C=Cc1[c]ccnc1 + C[N]C, 4.077
C-H: C=[C]c1cnccc1N(C)C + [H], 4.446
C-H: C=Cc1[c]nccc1N(C)C + [H], 4.633
C-H: C=Cc1cn[c]cc1N(C)C + [H], 4.650
C-H: [CH]=Cc1cnccc1N(C)C + [H], 4.829
C-H: C=Cc1cnc[c]c1N(C)C + [H], 4.880
C-C: [CH]=C + CN(C)c1[c]cncc1, 4.889

## O=CCC(CCC1CC1)[N+](=O)[O-]

C-N: O=CC[CH]CCC1CC1 + O=[N+][O-], 2.723
C-C: [CH2]C=O + O=[N+]([O-])[CH]CCC1CC1, 3.451
C-C: [CH]=O + [CH2]C(CCC1CC1)[N+](=O)[O-], 3.633
C-C: [CH2]C(CC=O)[N+](=O)[O-] + [CH2]C1CC1, 3.833
C-C: O=CC[CH][N+](=O)[O-] + [CH2]CC1CC1, 3.854
C-H: O=[C]CC(CCC1CC1)[N+](=O)[O-] + [H], 3.905
C-H: O=C[CH]C(CCC1CC1)[N+](=O)[O-] + [H], 4.010
C-H: O=CC[C](CCC1CC1)[N+](=O)[O-] + [H], 4.100
C-H: O=CCC(C[CH]C1CC1)[N+](=O)[O-] + [H], 4.192
C-H: O=CCC([CH]CC1CC1)[N+](=O)[O-] + [H], 4.314
C-C: [CH2]CC(CC=O)[N+](=O)[O-] + [CH]1CC1, 4.317
C-H: O=CCC(CC[C]1CC1)[N+](=O)[O-] + [H], 4.607
C-H: O=CCC(CCC1[CH]C1)[N+](=O)[O-] + [H], 4.741

## C=CCOCC=C[SiH3]

C-O: C=CC[O] + [CH2]C=C[SiH3], 3.058
C-O: [CH2]C=C + [O]CC=C[SiH3], 3.059
C-H: C=CCO[CH]C=C[SiH3] + [H], 3.437
C-H: C=C[CH]OCC=C[SiH3] + [H], 3.513
Si-H: C=CCOCC=C[SiH2] + [H], 3.919
C-C: [CH2]OCC=C + [CH]=C[SiH3], 4.119
C-C: [CH]=C + [CH2]OCC=C[SiH3], 4.208
C-Si: [CH]=CCOCC=C + [SiH3], 4.243
C-H: C=CCOCC=[C][SiH3] + [H], 4.511
C-H: C=CCOC[C]=C[SiH3] + [H], 4.641
C-H: C=[C]COCC=C[SiH3] + [H], 4.746
C-H: [CH]=CCOCC=C[SiH3] + [H], 4.820

## C=CC1CC(OC(C)=O)CO1

C-H: C=C[C]1CC(OC(C)=O)CO1 + [H], 3.418
C-O: C=CC1C[CH]CO1 + CC([O])=O, 3.851
C-H: C=CC1CC(OC(C)=O)[CH]O1 + [H], 4.020
C-C: C=CC1CC(O[C]=O)CO1 + [CH3], 4.098
C-C: [CH]=C + CC(=O)OC1C[CH]OC1, 4.181
C-H: [CH2]C(=O)OC1COC(C=C)C1 + [H], 4.270
C-H: C=CC1C[C](OC(C)=O)CO1 + [H], 4.319
C-O: C=CC1CC([O])CO1 + C[C]=O, 4.351
C-H: C=CC1[CH]C(OC(C)=O)CO1 + [H], 4.353
C-H: C=[C]C1CC(OC(C)=O)CO1 + [H], 4.749
C-H: [CH]=CC1CC(OC(C)=O)CO1 + [H], 4.855